## Computed bond lengths and angles (gas phase, atoms numbered as in the SMILES, hydrogens last)

### COC[C@@H]1CC[C@@H]1OC(F)(F)F

bond: length (Å)
C1-O2: 1.409
O2-C3: 1.410
C3-C4: 1.510
C4-C5: 1.549
C5-C6: 1.549
C6-C7: 1.525
C7-O8: 1.436
O8-C9: 1.335
C9-F10: 1.321
C9-F11: 1.341
C9-F12: 1.339
C7-C4: 1.541

angle: value (degrees)
C1-O2-C3: 111.4
O2-C3-C4: 107.6
C3-C4-C5: 112.5
C3-C4-C7: 113.4
C5-C4-C7: 86.8
C4-C5-C6: 88.8
C5-C6-C7: 87.4
C6-C7-O8: 113.9
C6-C7-C4: 90.0
O8-C7-C4: 118.6
C7-O8-C9: 115.3
O8-C9-F10: 108.6
O8-C9-F11: 112.6
O8-C9-F12: 112.7

### COC[C@@H]1CC[C@@H]1S(C)(=O)=O

bond: length (Å)
C1-O2: 1.413
O2-C3: 1.411
C3-C4: 1.508
C4-C5: 1.549
C5-C6: 1.545
C6-C7: 1.543
C7-S8: 1.774
S8-C9: 1.763
S8=O10: 1.437
S8=O11: 1.438
C7-C4: 1.556

angle: value (degrees)
C1-O2-C3: 111.5
O2-C3-C4: 108.9
C3-C4-C5: 111.8
C3-C4-C7: 117.0
C5-C4-C7: 87.3
C4-C5-C6: 89.6
C5-C6-C7: 87.9
C6-C7-S8: 113.9
C6-C7-C4: 89.4
S8-C7-C4: 124.4
C7-S8-C9: 104.7
C7-S8-O10: 106.1
C7-S8-O11: 109.3
C9-S8-O10: 108.3

### COC[C@@H]1CC[C@@H]1[SiH3]

bond: length (Å)
C1-O2: 1.409
O2-C3: 1.411
C3-C4: 1.506
C4-C5: 1.545
C5-C6: 1.544
C6-C7: 1.558
C7-Si8: 1.871
C7-C4: 1.557

angle: value (degrees)
C1-O2-C3: 112.0
O2-C3-C4: 107.7
C3-C4-C5: 112.5
C3-C4-C7: 113.1
C5-C4-C7: 88.8
C4-C5-C6: 89.2
C5-C6-C7: 88.8
C6-C7-Si8: 118.0
C6-C7-C4: 88.3
Si8-C7-C4: 122.2